# Bonds broken and formed, computed (isolated molecules, 298.15 K, bond dissociation enthalpies in kcal/mol, ±0.5 kcal/mol)

CSC=CO + methane, C → CSC(C)=CO + hydrogen, [H][H]: ΔH 9.9 kcal/mol
  broken: C-H in CSC=CO 105.5, C-H in methane, C 104.7
  formed: C-C in CSC(C)=CO 96.2, H-H in hydrogen, [H][H] 104.1

CC(=O)c1cscc1C#N + hydrogen chloride, Cl → N#Cc1cscc1C(=O)CCl + hydrogen, [H][H]: ΔH 20.4 kcal/mol
  broken: C-H in CC(=O)c1cscc1C#N 96.1, Cl-H in hydrogen chloride, Cl 103.0
  formed: C-Cl in N#Cc1cscc1C(=O)CCl 74.6, H-H in hydrogen, [H][H] 104.1